Tautomers (computed, gas phase, 298.15 K, ±1.2 to 3 kJ/mol)

{"tautomer_a": "CC1CCCC=C1O", "tautomer_b": "CC1CCCCC1=O", "delta_h_a_to_b_kj_per_mol": -45, "delta_g_a_to_b_kj_per_mol": -45}
{"tautomer_a": "CC1=C(O)CCCC1", "tautomer_b": "CC1CCCCC1=O", "delta_h_a_to_b_kj_per_mol": -40, "delta_g_a_to_b_kj_per_mol": -38}
{"tautomer_a": "O=C(c1ccoc1)C1CCOC(=[N+]([O-])O)C1", "tautomer_b": "O=C(c1ccoc1)C1CCOC([N+](=O)[O-])C1", "delta_h_a_to_b_kj_per_mol": -66, "delta_g_a_to_b_kj_per_mol": -64}
{"tautomer_a": "O=[N+]([O-])C1CC(=C(O)c2ccoc2)CCO1", "tautomer_b": "O=C(c1ccoc1)C1CCOC([N+](=O)[O-])C1", "delta_h_a_to_b_kj_per_mol": -46, "delta_g_a_to_b_kj_per_mol": -46}
{"tautomer_a": "[O-][N+](O)=C1CC(=C(O)c2ccoc2)CCO1", "tautomer_b": "O=C(c1ccoc1)C1CCOC([N+](=O)[O-])C1", "delta_h_a_to_b_kj_per_mol": -118, "delta_g_a_to_b_kj_per_mol": -114}
{"tautomer_a": "COC(O)C(O)=C(NO)c1cccnc1", "tautomer_b": "COC(=O)C(O)C(NO)c1cccnc1", "delta_h_a_to_b_kj_per_mol": -102, "delta_g_a_to_b_kj_per_mol": -100}
{"tautomer_a": "COC(O)C(=O)C(NO)c1cccnc1", "tautomer_b": "COC(=O)C(O)C(NO)c1cccnc1", "delta_h_a_to_b_kj_per_mol": -68, "delta_g_a_to_b_kj_per_mol": -66}
{"tautomer_a": "COC(O)=C(O)C(NO)c1cccnc1", "tautomer_b": "COC(=O)C(O)C(NO)c1cccnc1", "delta_h_a_to_b_kj_per_mol": -102, "delta_g_a_to_b_kj_per_mol": -103}
{"tautomer_a": "CC(O)=C1CCC(C(F)(F)F)CC1C(C)(C)C", "tautomer_b": "CC(=O)C1CCC(C(F)(F)F)CC1C(C)(C)C", "delta_h_a_to_b_kj_per_mol": -47, "delta_g_a_to_b_kj_per_mol": -48}
{"tautomer_a": "C=C(O)C1CCC(C(F)(F)F)CC1C(C)(C)C", "tautomer_b": "CC(=O)C1CCC(C(F)(F)F)CC1C(C)(C)C", "delta_h_a_to_b_kj_per_mol": -55, "delta_g_a_to_b_kj_per_mol": -57}
{"tautomer_a": "C=CCN=C(O)C(N)OC", "tautomer_b": "C=CCNC(=O)C(N)OC", "delta_h_a_to_b_kj_per_mol": -57, "delta_g_a_to_b_kj_per_mol": -61}
{"tautomer_a": "C=CCNC(O)=C(N)OC", "tautomer_b": "C=CCNC(=O)C(N)OC", "delta_h_a_to_b_kj_per_mol": -114, "delta_g_a_to_b_kj_per_mol": -114}
{"tautomer_a": "C=CCNC(O)C(=N)OC", "tautomer_b": "C=CCNC(=O)C(N)OC", "delta_h_a_to_b_kj_per_mol": -56, "delta_g_a_to_b_kj_per_mol": -58}
{"tautomer_a": "CCc1cc(C#N)oc1C(=N)O", "tautomer_b": "CCc1cc(C#N)oc1C(N)=O", "delta_h_a_to_b_kj_per_mol": -55, "delta_g_a_to_b_kj_per_mol": -57}
{"tautomer_a": "C=C(O)SCS(C)=O", "tautomer_b": "CC(=O)SCS(C)=O", "delta_h_a_to_b_kj_per_mol": -60, "delta_g_a_to_b_kj_per_mol": -66}
{"tautomer_a": "OC(O)=C1C=C1", "tautomer_b": "O=C(O)C1C=C1", "delta_h_a_to_b_kj_per_mol": -169, "delta_g_a_to_b_kj_per_mol": -169}
{"tautomer_a": "OC(=NCC(F)(F)F)c1cccc(F)c1", "tautomer_b": "O=C(NCC(F)(F)F)c1cccc(F)c1", "delta_h_a_to_b_kj_per_mol": -58, "delta_g_a_to_b_kj_per_mol": -58}
{"tautomer_a": "C=Cc1c[nH]c(=O)cn1", "tautomer_b": "C=Cc1cnc(O)cn1", "delta_h_a_to_b_kj_per_mol": -6, "delta_g_a_to_b_kj_per_mol": -6}
{"tautomer_a": "CC=C1C=NC(=O)C=N1", "tautomer_b": "C=Cc1cnc(O)cn1", "delta_h_a_to_b_kj_per_mol": -55, "delta_g_a_to_b_kj_per_mol": -52}
{"tautomer_a": "CC(O)=Nc1ccc(Cl)o1", "tautomer_b": "CC(=O)Nc1ccc(Cl)o1", "delta_h_a_to_b_kj_per_mol": -28, "delta_g_a_to_b_kj_per_mol": -32}
{"tautomer_a": "C=C(O)N=C1CC=C(Cl)O1", "tautomer_b": "CC(=O)Nc1ccc(Cl)o1", "delta_h_a_to_b_kj_per_mol": -116, "delta_g_a_to_b_kj_per_mol": -119}
{"tautomer_a": "C=C(O)Nc1ccc(Cl)o1", "tautomer_b": "CC(=O)Nc1ccc(Cl)o1", "delta_h_a_to_b_kj_per_mol": -101, "delta_g_a_to_b_kj_per_mol": -102}
{"tautomer_a": "CC(=O)N=C1CC=C(Cl)O1", "tautomer_b": "CC(=O)Nc1ccc(Cl)o1", "delta_h_a_to_b_kj_per_mol": -42, "delta_g_a_to_b_kj_per_mol": -44}